Bonds broken and formed, computed (isolated molecules, 298.15 K, bond dissociation enthalpies in kcal/mol, machine-learned potential, ±0.5 kcal/mol)

CCC(O)C(=O)OCCN + O → NCCOC(=O)C(O)O + CC; broken C-C in CCC(O)C(=O)OCCN 75.8, O-H in O 118.6; formed C-O in NCCOC(=O)C(O)O 85.3, C-H in CC 101.0; ΔH 194.4 - 186.3 = 8.1 kcal/mol

CCC(O)C(=O)OCCc1ccccc1 + [H][H] → O=COCCc1ccccc1 + CCCO; broken C-C in CCC(O)C(=O)OCCc1ccccc1 92.2, H-H in [H][H] 104.1; formed C-H in O=COCCc1ccccc1 99.1, C-H in CCCO 95.1; ΔH 196.3 - 194.2 = 2.1 kcal/mol

CCC(O)C(=O)OCN(C)C + [H][H] → CCCC(=O)OCN(C)C + O; broken C-O in CCC(O)C(=O)OCN(C)C 91.4, H-H in [H][H] 104.1; formed C-H in CCCC(=O)OCN(C)C 94.8, O-H in O 118.6; ΔH 195.5 - 213.4 = -17.9 kcal/mol

CCC(O)C(=O)OCNC(C)=O + N → CCC(O)C(=O)OCN + CC(N)=O; broken C-N in CCC(O)C(=O)OCNC(C)=O 99.2, N-H in N 107.2; formed C-N in CCC(O)C(=O)OCN 92.6, N-H in CC(N)=O 111.6; ΔH 206.4 - 204.2 = 2.2 kcal/mol